# Enthalpies of homolysis (computed, gas phase, 298.15 K, some bonds left out, from a machine-learned potential, ±0.5 kcal/mol)

## O=C1OCC(Oc2ccccc2)C1F

{"bond": "C-H", "radicals_formed": "O=C1OCC(Oc2cc[c]cc2)C1F + [H]", "enthalpy_of_homolysis_kcal_per_mol": 113.8}
{"bond": "C-H", "radicals_formed": "O=C1OCC(Oc2c[c]ccc2)C1F + [H]", "enthalpy_of_homolysis_kcal_per_mol": 112.8}
{"bond": "C-H", "radicals_formed": "O=C1OCC(Oc2[c]cccc2)C1F + [H]", "enthalpy_of_homolysis_kcal_per_mol": 112.4}
{"bond": "C-F", "radicals_formed": "O=C1[CH]C(Oc2ccccc2)CO1 + [F]", "enthalpy_of_homolysis_kcal_per_mol": 104.2}
{"bond": "C-O", "radicals_formed": "[O]C1COC(=O)C1F + [c]1ccccc1", "enthalpy_of_homolysis_kcal_per_mol": 103.1}
{"bond": "C-H", "radicals_formed": "O=C1O[CH]C(Oc2ccccc2)C1F + [H]", "enthalpy_of_homolysis_kcal_per_mol": 98.6}
{"bond": "C-H", "radicals_formed": "O=C1OC[C](Oc2ccccc2)C1F + [H]", "enthalpy_of_homolysis_kcal_per_mol": 96.3}
{"bond": "C-H", "radicals_formed": "O=C1OCC(Oc2ccccc2)[C]1F + [H]", "enthalpy_of_homolysis_kcal_per_mol": 94.7}
{"bond": "C-O", "radicals_formed": "O=C1OC[CH]C1F + [O]c1ccccc1", "enthalpy_of_homolysis_kcal_per_mol": 65.5}

## COC(=O)c1cc(N)[nH]n1

{"bond": "C-H", "radicals_formed": "COC(=O)c1[c]c(N)[nH]n1 + [H]", "enthalpy_of_homolysis_kcal_per_mol": 122.1}
{"bond": "C-C", "radicals_formed": "CO[C]=O + Nc1c[c]n[nH]1", "enthalpy_of_homolysis_kcal_per_mol": 110.3}
{"bond": "C-N", "radicals_formed": "COC(=O)c1c[c][nH]n1 + [NH2]", "enthalpy_of_homolysis_kcal_per_mol": 109.4}
{"bond": "C-O", "radicals_formed": "C[O] + Nc1cc([C]=O)n[nH]1", "enthalpy_of_homolysis_kcal_per_mol": 99.5}
{"bond": "C-H", "radicals_formed": "[CH2]OC(=O)c1cc(N)[nH]n1 + [H]", "enthalpy_of_homolysis_kcal_per_mol": 99.0}
{"bond": "N-H", "radicals_formed": "COC(=O)C1=N[N]C(N)=C1 + [H]", "enthalpy_of_homolysis_kcal_per_mol": 91.3}
{"bond": "C-O", "radicals_formed": "[CH3] + Nc1cc(C([O])=O)n[nH]1", "enthalpy_of_homolysis_kcal_per_mol": 87.6}
{"bond": "N-H", "radicals_formed": "COC(=O)c1cc([NH])[nH]n1 + [H]", "enthalpy_of_homolysis_kcal_per_mol": 85.3}

## O=C(O)c1ncc(C(F)(F)F)cn1

{"bond": "C-F", "radicals_formed": "O=C(O)c1ncc([C](F)F)cn1 + [F]", "enthalpy_of_homolysis_kcal_per_mol": 116.8}
{"bond": "O-H", "radicals_formed": "[O]C(=O)c1ncc(C(F)(F)F)cn1 + [H]", "enthalpy_of_homolysis_kcal_per_mol": 110.3}
{"bond": "C-O", "radicals_formed": "O=[C]c1ncc(C(F)(F)F)cn1 + [OH]", "enthalpy_of_homolysis_kcal_per_mol": 108.9}
{"bond": "C-C", "radicals_formed": "O=C(O)c1nc[c]cn1 + F[C](F)F", "enthalpy_of_homolysis_kcal_per_mol": 108.8}
{"bond": "C-H", "radicals_formed": "O=C(O)c1n[c]c(C(F)(F)F)cn1 + [H]", "enthalpy_of_homolysis_kcal_per_mol": 108.2}
{"bond": "C-C", "radicals_formed": "O=[C]O + FC(F)(F)c1cn[c]nc1", "enthalpy_of_homolysis_kcal_per_mol": 97.8}

## O=C(S)CCc1ccccc1

{"bond": "C-H", "radicals_formed": "O=C(S)CCc1cc[c]cc1 + [H]", "enthalpy_of_homolysis_kcal_per_mol": 112.9}
{"bond": "C-H", "radicals_formed": "O=C(S)CCc1c[c]ccc1 + [H]", "enthalpy_of_homolysis_kcal_per_mol": 112.6}
{"bond": "C-H", "radicals_formed": "O=C(S)CCc1[c]cccc1 + [H]", "enthalpy_of_homolysis_kcal_per_mol": 112.3}
{"bond": "C-C", "radicals_formed": "[CH2]CC(=O)S + [c]1ccccc1", "enthalpy_of_homolysis_kcal_per_mol": 103.2}
{"bond": "C-H", "radicals_formed": "O=C(S)[CH]Cc1ccccc1 + [H]", "enthalpy_of_homolysis_kcal_per_mol": 92.6}
{"bond": "S-H", "radicals_formed": "O=C([S])CCc1ccccc1 + [H]", "enthalpy_of_homolysis_kcal_per_mol": 88.7}
{"bond": "C-H", "radicals_formed": "O=C(S)C[CH]c1ccccc1 + [H]", "enthalpy_of_homolysis_kcal_per_mol": 88.6}
{"bond": "C-C", "radicals_formed": "O=[C]S + [CH2]Cc1ccccc1", "enthalpy_of_homolysis_kcal_per_mol": 82.2}
{"bond": "C-S", "radicals_formed": "O=[C]CCc1ccccc1 + [SH]", "enthalpy_of_homolysis_kcal_per_mol": 74.5}
{"bond": "C-C", "radicals_formed": "[CH2]C(=O)S + [CH2]c1ccccc1", "enthalpy_of_homolysis_kcal_per_mol": 73.3}

## CC(C)C1CCNCN1

{"bond": "C-H", "radicals_formed": "[CH2]C(C)C1CCNCN1 + [H]", "enthalpy_of_homolysis_kcal_per_mol": 101.3}
{"bond": "C-H", "radicals_formed": "CC(C)C1[CH]CNCN1 + [H]", "enthalpy_of_homolysis_kcal_per_mol": 100.2}
{"bond": "C-H", "radicals_formed": "C[C](C)C1CCNCN1 + [H]", "enthalpy_of_homolysis_kcal_per_mol": 97.2}
{"bond": "N-H", "radicals_formed": "CC(C)C1CC[N]CN1 + [H]", "enthalpy_of_homolysis_kcal_per_mol": 95.8}
{"bond": "N-H", "radicals_formed": "CC(C)C1CCNC[N]1 + [H]", "enthalpy_of_homolysis_kcal_per_mol": 95.2}
{"bond": "C-H", "radicals_formed": "CC(C)C1C[CH]NCN1 + [H]", "enthalpy_of_homolysis_kcal_per_mol": 91.9}
{"bond": "C-H", "radicals_formed": "CC(C)[C]1CCNCN1 + [H]", "enthalpy_of_homolysis_kcal_per_mol": 91.6}
{"bond": "C-C", "radicals_formed": "[CH3] + C[CH]C1CCNCN1", "enthalpy_of_homolysis_kcal_per_mol": 87.9}
{"bond": "C-C", "radicals_formed": "C[CH]C + [CH]1CCNCN1", "enthalpy_of_homolysis_kcal_per_mol": 80.8}

## N#CN1CC(CO)CC1=O

{"bond": "C-N", "radicals_formed": "[C]#N + O=C1CC(CO)C[N]1", "enthalpy_of_homolysis_kcal_per_mol": 116.7}
{"bond": "O-H", "radicals_formed": "N#CN1CC(C[O])CC1=O + [H]", "enthalpy_of_homolysis_kcal_per_mol": 106.1}
{"bond": "C-H", "radicals_formed": "N#CN1C[C](CO)CC1=O + [H]", "enthalpy_of_homolysis_kcal_per_mol": 98.8}
{"bond": "C-H", "radicals_formed": "N#CN1[CH]C(CO)CC1=O + [H]", "enthalpy_of_homolysis_kcal_per_mol": 96.5}
{"bond": "C-H", "radicals_formed": "N#CN1CC(CO)[CH]C1=O + [H]", "enthalpy_of_homolysis_kcal_per_mol": 95.4}
{"bond": "C-H", "radicals_formed": "N#CN1CC([CH]O)CC1=O + [H]", "enthalpy_of_homolysis_kcal_per_mol": 95.1}
{"bond": "C-O", "radicals_formed": "[CH2]C1CC(=O)N(C#N)C1 + [OH]", "enthalpy_of_homolysis_kcal_per_mol": 95.0}
{"bond": "C-C", "radicals_formed": "N#CN1C[CH]CC1=O + [CH2]O", "enthalpy_of_homolysis_kcal_per_mol": 85.8}

## NC(=O)CSC1c2cnncc2C1C(=O)NC1CCCCS1

{"bond": "N-H", "radicals_formed": "[NH]C(=O)CSC1c2cnncc2C1C(=O)NC1CCCCS1 + [H]", "enthalpy_of_homolysis_kcal_per_mol": 115.8}
{"bond": "C-H", "radicals_formed": "NC(=O)CSC1c2cnn[c]c2C1C(=O)NC1CCCCS1 + [H]", "enthalpy_of_homolysis_kcal_per_mol": 109.5}
{"bond": "C-H", "radicals_formed": "NC(=O)CSC1c2[c]nncc2C1C(=O)NC1CCCCS1 + [H]", "enthalpy_of_homolysis_kcal_per_mol": 109.3}
{"bond": "N-H", "radicals_formed": "NC(=O)CSC1c2cnncc2C1C(=O)[N]C1CCCCS1 + [H]", "enthalpy_of_homolysis_kcal_per_mol": 107.8}
{"bond": "C-N", "radicals_formed": "[NH2] + O=[C]CSC1c2cnncc2C1C(=O)NC1CCCCS1", "enthalpy_of_homolysis_kcal_per_mol": 102.7}
{"bond": "C-H", "radicals_formed": "NC(=O)CSC1c2cnncc2C1C(=O)NC1[CH]CCCS1 + [H]", "enthalpy_of_homolysis_kcal_per_mol": 100.3}
{"bond": "C-N", "radicals_formed": "NC(=O)CSC1c2cnncc2C1[C]=O + [NH]C1CCCCS1", "enthalpy_of_homolysis_kcal_per_mol": 100.2}
{"bond": "C-H", "radicals_formed": "NC(=O)CSC1c2cnncc2C1C(=O)NC1C[CH]CCS1 + [H]", "enthalpy_of_homolysis_kcal_per_mol": 100.2}
{"bond": "C-H", "radicals_formed": "NC(=O)CSC1c2cnncc2C1C(=O)NC1CC[CH]CS1 + [H]", "enthalpy_of_homolysis_kcal_per_mol": 99.3}
{"bond": "C-H", "radicals_formed": "NC(=O)CSC1c2cnncc2C1C(=O)NC1CCC[CH]S1 + [H]", "enthalpy_of_homolysis_kcal_per_mol": 94.5}
{"bond": "C-N", "radicals_formed": "[NH]C(=O)C1c2cnncc2C1SCC(N)=O + [CH]1CCCCS1", "enthalpy_of_homolysis_kcal_per_mol": 94.1}
{"bond": "C-H", "radicals_formed": "NC(=O)CSC1c2cnncc2C1C(=O)N[C]1CCCCS1 + [H]", "enthalpy_of_homolysis_kcal_per_mol": 92.1}
{"bond": "C-H", "radicals_formed": "NC(=O)CSC1[C](C(=O)NC2CCCCS2)c2cnncc21 + [H]", "enthalpy_of_homolysis_kcal_per_mol": 87.9}
{"bond": "C-H", "radicals_formed": "NC(=O)[CH]SC1c2cnncc2C1C(=O)NC1CCCCS1 + [H]", "enthalpy_of_homolysis_kcal_per_mol": 86.3}
{"bond": "C-H", "radicals_formed": "NC(=O)CS[C]1c2cnncc2C1C(=O)NC1CCCCS1 + [H]", "enthalpy_of_homolysis_kcal_per_mol": 86.1}
{"bond": "C-C", "radicals_formed": "N[C]=O + [CH2]SC1c2cnncc2C1C(=O)NC1CCCCS1", "enthalpy_of_homolysis_kcal_per_mol": 84.9}
{"bond": "C-C", "radicals_formed": "NC(=O)CSC1[CH]c2cnncc21 + O=[C]NC1CCCCS1", "enthalpy_of_homolysis_kcal_per_mol": 84.6}
{"bond": "C-S", "radicals_formed": "[CH2]C(N)=O + O=C(NC1CCCCS1)C1c2cnncc2C1[S]", "enthalpy_of_homolysis_kcal_per_mol": 76.1}
{"bond": "C-S", "radicals_formed": "NC(=O)C[S] + O=C(NC1CCCCS1)C1[CH]c2cnncc21", "enthalpy_of_homolysis_kcal_per_mol": 72.1}